Calculated positions (Å), relaxed positions (Å), forces (eV/Å, ±0.009) and work on the way back, half of force times distance (eV), distorted molecules. Atoms in the order of the SMILES, hydrogens last

# C[S@@](=O)/N=C/C=C\c1cccs1

Positions:
C1 2.256 -2.944 -1.720
S2 0.946 -1.961 -2.448
O3 -0.306 -2.305 -1.747
N4 1.560 -0.495 -1.831
C5 0.751 0.178 -1.059
C6 1.138 1.474 -0.564
C7 0.427 2.158 0.332
C8 -0.762 1.732 1.071
C9 -1.198 0.465 1.400
C10 -2.463 0.452 2.107
C11 -2.974 1.744 2.230
S12 -1.897 2.952 1.576
H13 2.152 -2.873 -0.606
H14 3.178 -2.611 -2.075
H15 2.026 -3.991 -2.015
H16 -0.246 -0.189 -0.889
H17 2.054 1.854 -0.954
H18 0.763 3.172 0.595
H19 -0.662 -0.422 1.229
H20 -2.975 -0.399 2.505
H21 -3.861 2.029 2.735

Relaxed positions:
C1 2.234 -2.966 -1.696
S2 0.942 -1.961 -2.426
O3 -0.308 -2.325 -1.731
N4 1.577 -0.506 -1.812
C5 0.756 0.160 -1.083
C6 1.133 1.455 -0.555
C7 0.416 2.159 0.345
C8 -0.786 1.734 1.043
C9 -1.208 0.481 1.423
C10 -2.444 0.498 2.114
C11 -2.945 1.761 2.260
S12 -1.915 2.931 1.565
H13 2.161 -2.866 -0.615
H14 3.198 -2.623 -2.059
H15 2.044 -3.991 -2.001
H16 -0.240 -0.232 -0.876
H17 2.047 1.879 -0.949
H18 0.769 3.156 0.587
H19 -0.637 -0.418 1.246
H20 -2.935 -0.385 2.491
H21 -3.862 2.061 2.736

Forces:
C1 -2.067 -1.342 1.419
S2 -0.189 0.548 0.300
O3 0.041 -0.221 -0.061
N4 -0.293 0.523 0.626
C5 0.760 -0.750 -1.372
C6 -0.003 -0.804 -0.132
C7 -0.405 1.152 1.106
C8 -0.159 -0.181 -0.384
C9 -1.457 0.849 0.968
C10 0.559 2.103 -0.716
C11 1.477 -0.807 -0.384
S12 -0.407 -1.100 0.262
H13 0.209 0.090 -0.992
H14 1.473 0.451 -0.497
H15 0.331 0.699 0.092
H16 -0.353 -0.204 0.232
H17 0.415 0.385 -0.196
H18 -0.066 -0.491 -0.203
H19 0.701 -0.830 -0.280
H20 0.008 -0.342 -0.022
H21 -0.571 0.271 0.234

Work:
C1 0.055
S2 0.004
O3 0.002
N4 0.001
C5 0.025
C6 0.007
C7 0.010
C8 0.007
C9 0.025
C10 0.051
C11 0.009
S12 0.014
H13 0.006
H14 0.008
H15 0.004
H16 0.005
H17 0.003
H18 0.005
H19 0.005
H20 -0.002
H21 0.005

Sum of the work: 0.246 eV. Energy above the relaxed shape: 0.246 eV

# OCCc1cccc(Cc2cccs2)c1

Positions:
O1 1.703 1.824 -1.194
C2 1.427 2.906 -0.191
C3 1.069 2.541 1.182
C4 -0.121 1.545 1.167
C5 -1.442 2.093 1.342
C6 -2.695 1.398 1.225
C7 -2.509 -0.125 1.044
C8 -1.169 -0.732 0.834
C9 -1.075 -2.087 0.415
C10 -0.128 -2.325 -0.555
C11 0.821 -3.111 -0.694
C12 1.591 -3.131 -2.119
C13 1.206 -2.386 -2.754
S14 -0.380 -1.546 -2.312
C15 -0.013 0.204 0.823
H16 0.817 1.201 -1.131
H17 0.349 3.529 -0.721
H18 2.184 3.677 -0.169
H19 0.899 3.297 1.731
H20 1.948 1.769 1.472
H21 -1.590 3.217 1.588
H22 -3.562 1.769 1.343
H23 -3.411 -0.595 0.824
H24 -1.947 -2.565 0.239
H25 -0.482 -2.685 1.395
H26 1.243 -3.942 0.088
H27 2.504 -3.799 -2.138
H28 1.448 -2.039 -3.842
H29 0.826 -0.187 0.812

Relaxed positions:
O1 1.692 1.886 -1.121
C2 1.344 2.942 -0.247
C3 1.024 2.460 1.167
C4 -0.186 1.571 1.175
C5 -1.468 2.107 1.331
C6 -2.587 1.293 1.238
C7 -2.443 -0.067 0.971
C8 -1.178 -0.620 0.812
C9 -1.003 -2.086 0.495
C10 -0.072 -2.335 -0.654
C11 0.992 -3.190 -0.709
C12 1.657 -3.177 -1.969
C13 1.085 -2.307 -2.848
S14 -0.259 -1.501 -2.151
C15 -0.059 0.207 0.927
H16 0.942 1.288 -1.189
H17 0.494 3.508 -0.640
H18 2.209 3.604 -0.224
H19 0.856 3.332 1.802
H20 1.892 1.923 1.554
H21 -1.583 3.167 1.522
H22 -3.574 1.715 1.360
H23 -3.318 -0.697 0.880
H24 -1.981 -2.524 0.289
H25 -0.599 -2.610 1.364
H26 1.290 -3.804 0.128
H27 2.521 -3.779 -2.205
H28 1.383 -2.087 -3.858
H29 0.929 -0.217 0.797

Forces:
O1 -3.084 -0.521 2.452
C2 -3.735 1.600 -4.477
C3 2.024 -10.477 -3.398
C4 -2.035 1.203 -0.136
C5 -2.038 1.581 0.262
C6 10.418 -6.606 -0.663
C7 3.157 3.713 -0.533
C8 -2.778 6.404 0.498
C9 3.172 -1.668 5.951
C10 -2.541 3.476 -5.320
C11 7.816 -7.296 -0.379
C12 13.201 -25.326 25.191
C13 -14.518 26.344 -25.188
S14 1.433 -0.493 1.687
C15 -9.137 1.849 1.574
H16 3.256 2.214 -0.284
H17 3.017 -1.473 1.596
H18 0.575 -0.322 -0.581
H19 -0.846 5.337 4.267
H20 -1.389 2.285 0.221
H21 0.740 -1.864 -0.513
H22 -6.039 2.809 0.772
H23 -1.135 -1.492 -0.043
H24 -2.963 -1.328 -0.376
H25 -1.984 1.163 -2.130
H26 -1.263 2.384 -1.580
H27 -1.263 0.910 -0.278
H28 -0.069 -0.785 2.067
H29 8.005 -3.623 -0.659

Work:
O1 0.090
C2 0.309
C3 0.404
C4 0.081
C5 0.036
C6 0.905
C7 0.231
C8 0.366
C9 0.351
C10 0.175
C11 0.959
C12 2.907
C13 3.103
S14 0.211
C15 0.295
H16 0.308
H17 0.299
H18 0.035
H19 0.263
H20 0.224
H21 0.066
H22 -0.033
H23 0.022
H24 0.014
H25 0.193
H26 0.103
H27 0.008
H28 0.005
H29 0.472

Sum of the work: 12.402 eV. Energy above the relaxed shape: 11.191 eV

# [SiH3]/N=C\C=C\Oc1ccccc1

Positions:
Si1 -2.720 0.692 -2.463
N2 -1.366 1.671 -2.896
C3 -0.366 1.642 -2.257
C4 0.274 1.086 -1.168
C5 1.522 1.344 -0.747
O6 2.158 0.805 0.316
C7 1.449 -0.141 1.049
C8 0.694 0.274 2.135
C9 0.024 -0.682 2.890
C10 0.114 -2.030 2.555
C11 0.880 -2.426 1.464
C12 1.554 -1.478 0.701
H13 -3.855 1.595 -2.208
H14 -2.542 -0.173 -1.269
H15 -3.028 -0.176 -3.614
H16 0.495 2.477 -2.797
H17 -0.362 0.379 -0.655
H18 2.161 2.052 -1.256
H19 0.639 1.325 2.375
H20 -0.568 -0.373 3.739
H21 -0.408 -2.769 3.144
H22 0.955 -3.472 1.204
H23 2.155 -1.760 -0.152

Relaxed positions:
Si1 -2.720 0.692 -2.463
N2 -1.366 1.671 -2.896
C3 -0.223 1.780 -2.347
C4 0.274 1.086 -1.168
C5 1.522 1.344 -0.747
O6 2.158 0.805 0.316
C7 1.449 -0.141 1.049
C8 0.694 0.274 2.135
C9 0.024 -0.682 2.890
C10 0.114 -2.030 2.555
C11 0.880 -2.426 1.464
C12 1.554 -1.478 0.701
H13 -3.855 1.595 -2.208
H14 -2.542 -0.173 -1.269
H15 -3.028 -0.176 -3.614
H16 0.495 2.477 -2.797
H17 -0.362 0.379 -0.655
H18 2.161 2.052 -1.256
H19 0.639 1.325 2.375
H20 -0.568 -0.373 3.739
H21 -0.408 -2.769 3.144
H22 0.955 -3.472 1.204
H23 2.155 -1.760 -0.152

Forces:
Si1 -0.873 -0.280 -0.165
N2 -6.201 -1.249 -2.152
C3 9.061 5.594 -1.631
C4 -0.700 -2.307 2.494
C5 0.082 0.260 -0.267
O6 -0.257 0.069 -0.245
C7 -0.030 -0.092 0.097
C8 0.015 -0.002 -0.020
C9 0.002 -0.018 -0.018
C10 -0.002 0.009 0.007
C11 0.006 0.022 -0.014
C12 0.006 0.005 0.002
H13 -0.024 -0.023 0.007
H14 0.063 0.045 -0.024
H15 -0.022 -0.013 0.016
H16 -1.400 -1.740 1.357
H17 0.322 -0.326 0.600
H18 -0.045 0.034 -0.066
H19 0.000 0.014 0.006
H20 -0.004 0.004 0.012
H21 -0.002 0.002 0.003
H22 0.000 -0.002 -0.001
H23 0.002 -0.006 -0.001

Work:
Si1 0.000
N2 0.000
C3 1.107
C4 0.000
C5 0.000
O6 0.000
C7 0.000
C8 0.000
C9 0.000
C10 0.000
C11 0.000
C12 0.000
H13 0.000
H14 0.000
H15 0.000
H16 0.000
H17 0.000
H18 0.000
H19 0.000
H20 0.000
H21 0.000
H22 0.000
H23 0.000

Sum of the work: 1.107 eV. Energy above the relaxed shape: 1.262 eV

# C=C[C@@H](CC(=O)O)O/C=C\C(C)(C)C

Positions:
C1 -2.549 -0.779 2.881
C2 -1.759 0.081 2.243
C3 -1.898 0.405 0.790
C4 -2.162 1.878 0.554
C5 -2.420 2.142 -0.907
O6 -3.063 1.430 -1.632
O7 -1.869 3.299 -1.320
O8 -0.681 0.129 0.093
C9 -0.538 -1.276 -0.102
C10 0.753 -1.659 -0.505
C11 2.015 -0.853 -0.725
C12 2.423 -0.133 0.563
C13 1.803 0.175 -1.841
C14 3.135 -1.808 -1.135
H15 -3.349 -1.293 2.362
H16 -2.423 -0.991 3.932
H17 -0.951 0.582 2.765
H18 -2.708 -0.181 0.346
H19 -1.321 2.476 0.900
H20 -3.050 2.186 1.107
H21 -2.104 3.394 -2.251
H22 -1.287 -1.854 0.017
H23 0.798 -2.727 -0.683
H24 1.649 0.565 0.879
H25 3.347 0.425 0.403
H26 2.590 -0.850 1.367
H27 1.526 -0.318 -2.773
H28 2.722 0.739 -2.011
H29 1.012 0.877 -1.579
H30 3.316 -2.551 -0.358
H31 2.880 -2.333 -2.057
H32 4.062 -1.259 -1.303

Relaxed positions:
C1 -2.549 -0.779 2.881
C2 -1.759 0.081 2.243
C3 -1.898 0.405 0.790
C4 -2.162 1.878 0.554
C5 -2.420 2.142 -0.907
O6 -3.063 1.430 -1.632
O7 -1.869 3.299 -1.320
O8 -0.681 0.129 0.093
C9 -0.436 -1.197 -0.120
C10 0.753 -1.659 -0.505
C11 2.015 -0.853 -0.725
C12 2.423 -0.133 0.563
C13 1.803 0.175 -1.841
C14 3.135 -1.808 -1.135
H15 -3.349 -1.293 2.362
H16 -2.423 -0.991 3.932
H17 -0.951 0.582 2.765
H18 -2.708 -0.181 0.346
H19 -1.321 2.476 0.900
H20 -3.050 2.186 1.107
H21 -2.104 3.394 -2.251
H22 -1.287 -1.854 0.017
H23 0.798 -2.727 -0.683
H24 1.649 0.565 0.879
H25 3.347 0.425 0.403
H26 2.590 -0.850 1.367
H27 1.526 -0.318 -2.773
H28 2.722 0.739 -2.011
H29 1.012 0.877 -1.579
H30 3.316 -2.551 -0.358
H31 2.880 -2.333 -2.057
H32 4.062 -1.259 -1.303

Forces:
C1 -0.051 -0.041 0.002
C2 0.014 0.025 0.019
C3 0.002 0.323 -0.021
C4 -0.061 0.016 0.024
C5 -0.002 -0.030 0.014
O6 -0.005 0.004 -0.001
O7 0.014 0.019 0.006
O8 -0.874 -1.904 0.099
C9 9.626 5.607 -1.911
C10 -3.326 -0.297 0.871
C11 -0.253 0.166 0.076
C12 -0.045 0.039 0.046
C13 -0.053 0.052 -0.003
C14 -0.028 -0.059 -0.024
H15 0.022 0.023 0.015
H16 0.005 -0.001 0.005
H17 -0.013 -0.013 -0.014
H18 -0.037 0.040 0.018
H19 0.007 -0.005 0.001
H20 -0.010 0.025 0.001
H21 -0.005 -0.003 -0.010
H22 -5.168 -3.802 0.849
H23 0.230 -0.106 -0.081
H24 0.015 -0.031 -0.012
H25 0.002 -0.010 -0.017
H26 0.000 0.002 0.003
H27 0.002 -0.009 -0.003
H28 0.007 -0.020 0.011
H29 0.010 -0.028 0.005
H30 0.001 0.000 -0.001
H31 0.004 0.010 0.023
H32 -0.032 0.010 0.011

Work:
C1 0.000
C2 0.000
C3 0.000
C4 0.000
C5 0.000
O6 0.000
O7 0.000
O8 0.000
C9 0.730
C10 0.000
C11 0.000
C12 0.000
C13 0.000
C14 0.000
H15 0.000
H16 0.000
H17 0.000
H18 0.000
H19 0.000
H20 0.000
H21 0.000
H22 0.000
H23 0.000
H24 0.000
H25 0.000
H26 0.000
H27 0.000
H28 0.000
H29 0.000
H30 0.000
H31 0.000
H32 0.000

Sum of the work: 0.730 eV. Energy above the relaxed shape: 0.682 eV